Computed enthalpies of isomers of C8H6N4O3 (isolated molecules, 298.15 K, ±0.7 kcal/mol)

isomer: enthalpy above the lowest of these (kcal/mol)
- O=C(Cc1cocn1)Oc1cncnn1: 0.0
- CC(=O)c1cnn(C(=O)c2ncon2)c1: 5.8